Heats of reaction, calculated (gas phase, 298.15 K, ±0.4 to 0.8 kcal/mol)

| reaction | type | reaction enthalpy (kcal/mol) |
| --- | --- | --- |
| CC(=NO)N(C)C + methane (C) ⇌ ethane (CC) + CN(C)C=NO | exchange of groups with methane | 6.2 |
| CC(=NO)N(C)C + chlorine (ClCl) ⇌ CC(=NO)N(C)CCl + hydrogen chloride (Cl) | chlorination of a saturated carbon | -33.2 |
| C#CCOC(=O)CC#N + hydrogen ([H][H]) ⇌ C=CCOC(=O)CC#N | hydrogenation of the C#C bond to C=C | -43.5 |
| C#CCOC(=O)CC#N + water (O) ⇌ hydroxymethylacetylene (C#CCO) + N#CCC(=O)O | hydrolysis of the C(=O)-O bond | 3.2 |
| C=C(C)CO + hydrogen chloride (Cl) ⇌ CC(CO)CCl | addition of hydrogen chloride to the C=C bond | -14.0 |
| C=C(C)CO + bromine (BrBr) ⇌ CC(Br)(CO)CBr | addition of bromine to the C=C bond | -31.4 |
| NC(=O)COC(=O)C(N)O + water (O) ⇌ NC(=O)CO + NC(O)C(=O)O | hydrolysis of the C(=O)-O bond | 2.8 |
| NC(=O)COC(=O)C(N)O + water (O) ⇌ ammonia (N) + NC(O)C(=O)OCC(=O)O | hydrolysis of the C(=O)-N bond | 4.8 |
| C[Si](C)(C)c1cnnc(F)n1 + nitric acid (O[N+](=O)[O-]) ⇌ C[Si](C)(C)c1nc(F)nnc1[N+](=O)[O-] + water (O) | nitration of the aromatic ring with nitric acid | -23.1 |
| C[Si](C)(C)c1cnnc(F)n1 + chlorine (ClCl) ⇌ C[Si](C)(CCl)c1cnnc(F)n1 + hydrogen chloride (Cl) | chlorination of a saturated carbon | -24.4 |
| CC#CCOC=CS + hydrogen chloride (Cl) ⇌ CC#CCOC(Cl)CS | addition of hydrogen chloride to the C=C bond | -16.0 |
| CC#CCOC=CS + methane (C) ⇌ CC#CC + COC=CS | exchange of groups with methane | 2.1 |
| C1OCOO1 + chlorine (ClCl) ⇌ ClC1OCOO1 + hydrogen chloride (Cl) | chlorination of a saturated carbon | -32.3 |
| NCOO ⇌ formamide (NC=O) + water (O) | loss of water from the hydroperoxide | -71.9 |
| NCOO + hydrogen ([H][H]) ⇌ NCO + water (O) | reduction of the hydroperoxide with hydrogen | -74.3 |